Calculated conformers (gas phase, atoms numbered as in the SMILES, hydrogens last, ±0.1 kcal/mol)

**CC(=O)[C@@]1(C(=O)[C@@H]2N[C@@H]2NN)CC[C@H](NN)C1**

| conformer | shape | energy above the lowest (kcal/mol) |
| --- | --- | --- |
| 1 | C1-C2-C4-C5 -47°; C2-C4-C5-O6 95°; C4-C5-C7-N8 -160°; N8-C9-N10-N11 79°; C9-N10-N11-H25 -33°; hydrogen bond N10-H···O6 2.13 Å | 0.00 |
| 2 | C1-C2-C4-C5 50°; C2-C4-C5-O6 -88°; C4-C5-C7-N8 -177°; N8-C9-N10-N11 107°; C9-N10-N11-H25 100° | 2.12 |
| 3 | C1-C2-C4-C5 -55°; C2-C4-C5-O6 133°; C4-C5-C7-N8 -161°; N8-C9-N10-N11 81°; C9-N10-N11-H25 -32°; hydrogen bond N10-H···O6 2.21 Å | 2.90 |
| 4 | C1-C2-C4-C5 156°; C2-C4-C5-O6 114°; C4-C5-C7-N8 -161°; N8-C9-N10-N11 -170°; C9-N10-N11-H25 83°; hydrogen bond N10-H···O6 2.14 Å; hydrogen bond N11-H···O3 2.23 Å | 4.79 |
| 5 | C1-C2-C4-C5 47°; C2-C4-C5-O6 -111°; C4-C5-C7-N8 -178°; N8-C9-N10-N11 85°; C9-N10-N11-H25 -86°; hydrogen bond N8-H···O6 2.25 Å | 5.59 |

**CC(=O)[C@@]1(C(=O)[C@@H]2N[C@H]2NN)CC[C@@H](NN)C1**

| conformer | shape | energy above the lowest (kcal/mol) |
| --- | --- | --- |
| 1 | C1-C2-C4-C5 -83°; C2-C4-C5-O6 129°; C4-C5-C7-N8 -166°; N8-C9-N10-N11 -66°; C9-N10-N11-H25 -83°; hydrogen bond N8-H···O6 2.29 Å | 0.00 |
| 2 | C1-C2-C4-C5 -82°; C2-C4-C5-O6 113°; C4-C5-C7-N8 -172°; N8-C9-N10-N11 166°; C9-N10-N11-H25 -79° | 0.42 |
| 3 | C1-C2-C4-C5 -46°; C2-C4-C5-O6 126°; C4-C5-C7-N8 -161°; N8-C9-N10-N11 -71°; C9-N10-N11-H25 -84° | 1.43 |
| 4 | C1-C2-C4-C5 -52°; C2-C4-C5-O6 133°; C4-C5-C7-N8 -165°; N8-C9-N10-N11 -84°; C9-N10-N11-H25 81° | 1.80 |
| 5 | C1-C2-C4-C5 50°; C2-C4-C5-O6 -115°; C4-C5-C7-N8 -166°; N8-C9-N10-N11 41°; C9-N10-N11-H25 -153°; hydrogen bond N11-H···N8 2.20 Å | 3.79 |

**CC(=O)N[C@@H](O)C(=O)OCOC(C)=O**

| conformer | shape | energy above the lowest (kcal/mol) |
| --- | --- | --- |
| 1 | C1-C2-N4-C5 -176°; C2-N4-C5-O6 60°; N4-C5-O6-H20 -64°; N4-C5-C7-O8 -4°; C5-C7-O9-C10 178°; hydrogen bond O6-H···O3 2.15 Å | 0.00 |
| 2 | C1-C2-N4-C5 -176°; C2-N4-C5-O6 -82°; N4-C5-O6-H20 107°; N4-C5-C7-O8 -131°; C5-C7-O9-C10 -166°; hydrogen bond O6-H···O8 2.13 Å | 0.35 |
| 3 | C1-C2-N4-C5 -177°; C2-N4-C5-O6 -69°; N4-C5-O6-H20 72°; N4-C5-C7-O8 48°; C5-C7-O9-C10 179° | 0.75 |
| 4 | C1-C2-N4-C5 180°; C2-N4-C5-O6 61°; N4-C5-O6-H20 -63°; N4-C5-C7-O8 -166°; C5-C7-O9-C10 -178°; hydrogen bond O6-H···O3 2.13 Å | 1.14 |
| 5 | C1-C2-N4-C5 -177°; C2-N4-C5-O6 -66°; N4-C5-O6-H20 67°; N4-C5-C7-O8 44°; C5-C7-O9-C10 -172°; hydrogen bond O6-H···O3 2.22 Å | 1.18 |

**C#CC[C@@H](OC(C)=O)[S@](C)=O**

| conformer | shape | energy above the lowest (kcal/mol) |
| --- | --- | --- |
| 1 | C2-C3-C4-O5 68°; C3-C4-O5-C6 -167°; C4-O5-C6-C7 179°; C3-C4-S9-C10 106° | 0.00 |
| 2 | C2-C3-C4-O5 162°; C3-C4-O5-C6 -166°; C4-O5-C6-C7 -179°; C3-C4-S9-C10 98° | 0.19 |
| 3 | C2-C3-C4-O5 -50°; C3-C4-O5-C6 -79°; C4-O5-C6-C7 178°; C3-C4-S9-C10 169° | 0.86 |
| 4 | C2-C3-C4-O5 -170°; C3-C4-O5-C6 -144°; C4-O5-C6-C7 -162°; C3-C4-S9-C10 -51° | 1.12 |
| 5 | C2-C3-C4-O5 159°; C3-C4-O5-C6 -87°; C4-O5-C6-C7 180°; C3-C4-S9-C10 78° | 1.85 |

**OC[SiH2]Cc1ccc(F)cc1**

| conformer | shape | energy above the lowest (kcal/mol) |
| --- | --- | --- |
| 1 | H12-O1-C2-Si3 176°; O1-C2-Si3-C4 54°; C2-Si3-C4-C5 57°; Si3-C4-C5-C6 -90° | 0.00 |
| 2 | H12-O1-C2-Si3 67°; O1-C2-Si3-C4 56°; C2-Si3-C4-C5 58°; Si3-C4-C5-C6 90° | 0.68 |
| 3 | H12-O1-C2-Si3 61°; O1-C2-Si3-C4 -73°; C2-Si3-C4-C5 49°; Si3-C4-C5-C6 80° | 1.01 |
| 4 | H12-O1-C2-Si3 179°; O1-C2-Si3-C4 55°; C2-Si3-C4-C5 180°; Si3-C4-C5-C6 88° | 1.23 |
| 5 | H12-O1-C2-Si3 -175°; O1-C2-Si3-C4 -175°; C2-Si3-C4-C5 -54°; Si3-C4-C5-C6 97° | 1.64 |

**NC(=O)[C@@H](C=O)/C=C\CCO**

| conformer | shape | energy above the lowest (kcal/mol) |
| --- | --- | --- |
| 1 | H12-N1-C2-O3 -3°; N1-C2-C4-C5 -14°; C2-C4-C5-O6 16°; C2-C4-C7-C8 116°; C7-C8-C9-C10 -84°; hydrogen bond N1-H···O6 1.94 Å; hydrogen bond O11-H···O3 1.87 Å | 0.00 |
| 2 | H12-N1-C2-O3 177°; N1-C2-C4-C5 -149°; C2-C4-C5-O6 161°; C2-C4-C7-C8 120°; C7-C8-C9-C10 89°; hydrogen bond O11-H···O6 2.09 Å | 2.11 |
| 3 | H12-N1-C2-O3 163°; N1-C2-C4-C5 57°; C2-C4-C5-O6 -55°; C2-C4-C7-C8 -68°; C7-C8-C9-C10 124°; hydrogen bond N1-H···O6 2.11 Å; hydrogen bond O11-H···O3 1.91 Å | 2.88 |
| 4 | H12-N1-C2-O3 -8°; N1-C2-C4-C5 -36°; C2-C4-C5-O6 28°; C2-C4-C7-C8 116°; C7-C8-C9-C10 94°; hydrogen bond N1-H···O6 1.99 Å | 3.43 |
| 5 | H12-N1-C2-O3 -166°; N1-C2-C4-C5 -36°; C2-C4-C5-O6 28°; C2-C4-C7-C8 78°; C7-C8-C9-C10 -98°; hydrogen bond N1-H···O6 2.00 Å; hydrogen bond O11-H···O3 2.21 Å | 3.60 |